## Enthalpies of isomers, computed (gas phase, 298.15 K)

### C11H24NP (±0.2 kcal/mol)

isomer,relative enthalpy (kcal/mol)
C[C@@H]1CN(P(C)C)C[C@H]1C(C)(C)C,0.0
C[C@@H]1CN(P(C)C)C[C@@H]1C(C)(C)C,3.7

### C8H13F2OP (±0.2 kcal/mol)

isomer,relative enthalpy (kcal/mol)
CP(C)[C@@H]1CC[C@@H](C(F)F)C1=O,0.0
CP(C)[C@@H]1CC[C@H](C(F)F)C1=O,0.1

### C4H5ClO (±0.16 kcal/mol)

isomer,relative enthalpy (kcal/mol)
CC(=O)/C=C/Cl,0.0
CC(=O)/C=C\Cl,2.1

### C7H7NO5 (±0.6 kcal/mol)

isomer,relative enthalpy (kcal/mol)
O=C(O)N[C@@H](C(=O)O)c1ccco1,0.0
COC(=O)c1cc(C(=O)OC)on1,48.7
O=C(Cc1ccco1)OC[N+](=O)[O-],90.0

### C10H17BrN2O2SSi (±0.3 kcal/mol)

isomer,relative enthalpy (kcal/mol)
COC(=O)N1CS[C@@](Br)(C#N)C[C@H]1[Si](C)(C)C,0.0
COC(=O)N1CS[C@@](Br)(C#N)C[C@@H]1[Si](C)(C)C,4.3

### C11H11NO2S (±0.2 kcal/mol)

isomer,relative enthalpy (kcal/mol)
O=C1NC(=O)[C@@H](Cc2ccccc2)[C@@H]1S,0.0
O=C1NC(=O)[C@H](Cc2ccccc2)[C@@H]1S,2.0